# Computed bond dissociation enthalpies (isolated molecules, 298.15 K, ±2 kJ/mol)

## O=[N+]([O-])c1cnc(S)nc1

bond: radicals formed, bond dissociation enthalpy (kJ/mol)
C-H: O=[N+]([O-])c1[c]nc(S)nc1 + [H] (hydrogen atom), 457.3
S-H: O=[N+]([O-])c1cnc([S])nc1 + [H] (hydrogen atom), 375.8
C-S: O=[N+]([O-])c1cn[c]nc1 + [SH] (sulfanyl radical), 371.7
C-N: O=[N+][O-] + Sc1nc[c]cn1, 300.9

## O=[N+]([O-])c1cncnc1

C-H: O=[N+]([O-])c1cn[c]nc1 + [H] (hydrogen atom), 461.0
C-H: O=[N+]([O-])c1[c]ncnc1 + [H] (hydrogen atom), 456.3
C-N: O=[N+][O-] + [c]1cncnc1, 294.5

## O=[N+]([O-])c1ncc(-c2ccccc2)cn1

C-C: O=[N+]([O-])c1nc[c]cn1 + [c]1ccccc1 (phenyl radical), 507.9
C-H: O=[N+]([O-])c1ncc(-c2cc[c]cc2)cn1 + [H] (hydrogen atom), 474.2
C-H: O=[N+]([O-])c1ncc(-c2c[c]ccc2)cn1 + [H] (hydrogen atom), 473.7
C-H: O=[N+]([O-])c1ncc(-c2[c]cccc2)cn1 + [H] (hydrogen atom), 470.4
C-H: O=[N+]([O-])c1n[c]c(-c2ccccc2)cn1 + [H] (hydrogen atom), 450.7
C-N: O=[N+][O-] + [c]1ncc(-c2ccccc2)cn1, 268.3

## O=[N+]([O-])c1ncc(Br)cn1

C-H: O=[N+]([O-])c1n[c]c(Br)cn1 + [H] (hydrogen atom), 458.2
C-Br: O=[N+]([O-])c1nc[c]cn1 + [Br] (bromine atom), 344.3
C-N: O=[N+][O-] + Brc1cn[c]nc1, 264.1

## O=[N+]([O-])c1ncc(CO)cn1

C-H: O=[N+]([O-])c1n[c]c(CO)cn1 + [H] (hydrogen atom), 450.5
O-H: [O]Cc1cnc([N+](=O)[O-])nc1 + [H] (hydrogen atom), 443.4
C-C: O=[N+]([O-])c1nc[c]cn1 + [CH2]O, 428.2
C-H: O=[N+]([O-])c1ncc([CH]O)cn1 + [H] (hydrogen atom), 342.8
C-O: [CH2]c1cnc([N+](=O)[O-])nc1 + [OH] (hydroxyl radical), 338.9
C-N: O=[N+][O-] + OCc1cn[c]nc1, 268.8

## O=[N+]([O-])c1ncc(Cc2ccccc2)cn1

C-H: O=[N+]([O-])c1ncc(Cc2cc[c]cc2)cn1 + [H] (hydrogen atom), 473.9
C-H: O=[N+]([O-])c1ncc(Cc2c[c]ccc2)cn1 + [H] (hydrogen atom), 472.6
C-H: O=[N+]([O-])c1ncc(Cc2[c]cccc2)cn1 + [H] (hydrogen atom), 471.6
C-H: O=[N+]([O-])c1n[c]c(Cc2ccccc2)cn1 + [H] (hydrogen atom), 453.9
C-C: O=[N+]([O-])c1nc[c]cn1 + [CH2]c1ccccc1 (benzyl radical), 397.1
C-C: [CH2]c1cnc([N+](=O)[O-])nc1 + [c]1ccccc1 (phenyl radical), 381.7
C-H: O=[N+]([O-])c1ncc([CH]c2ccccc2)cn1 + [H] (hydrogen atom), 347.5
C-N: O=[N+][O-] + [c]1ncc(Cc2ccccc2)cn1, 270.8

## O=[N+]([O-])c1ncc(Cl)cn1

C-H: O=[N+]([O-])c1n[c]c(Cl)cn1 + [H] (hydrogen atom), 458.6
C-Cl: O=[N+]([O-])c1nc[c]cn1 + [Cl] (chlorine atom), 405.6
C-N: O=[N+][O-] + Clc1cn[c]nc1, 264.6

## O=[N+]([O-])c1ncc(O)cn1

C-O: O=[N+]([O-])c1nc[c]cn1 + [OH] (hydroxyl radical), 472.8
C-H: O=[N+]([O-])c1n[c]c(O)cn1 + [H] (hydrogen atom), 448.0
O-H: [O]c1cnc([N+](=O)[O-])nc1 + [H] (hydrogen atom), 383.6
C-N: O=[N+][O-] + Oc1cn[c]nc1, 271.3